# Calculated reaction energies (isolated molecules, 298.15 K, machine-learned potential, ±4 kJ/mol)

reaction: type, reaction enthalpy (kJ/mol)
CC(=O)CC(C)(C)C1(O)Cc2c(B(O)O)cccc2C(N)N1 + ClCl -> CC(=O)CC(C)(C)C1(O)Cc2c(B(O)O)cccc2C(N)(Cl)N1 + Cl: chlorination of a saturated carbon, -143.5
CC(=O)CC(C)(C)C1(O)Cc2c(B(O)O)cccc2C(N)N1 + C -> CC=O + CCC(C)(C)C1(O)Cc2c(B(O)O)cccc2C(N)N1: exchange of groups with methane, 41.7
CC(=O)CC(C)(C)C1(O)Cc2c(B(O)O)cccc2C(N)N1 -> CC(=O)CC(C)(C)C1=Cc2c(B(O)O)cccc2C(N)N1 + O: loss of water, 10.4
CC(=O)CC(C)(C)C1(O)Cc2c(B(O)O)cccc2C(N)N1 + ClCl -> CC(C)(CC(=O)CCl)C1(O)Cc2c(B(O)O)cccc2C(N)N1 + Cl: chlorination of a saturated carbon, -102.0
CC(=O)CC(C)(C)C1(O)Cc2c(B(O)O)cccc2C(N)N1 + [H][H] -> CC(O)CC(C)(C)C1(O)Cc2c(B(O)O)cccc2C(N)N1: hydrogenation of the C=O bond, -36.7
CC(=O)CC(C)(C)C1(O)Cc2c(B(O)O)cccc2C(N)N1 + O -> CC(O)(O)CC(C)(C)C1(O)Cc2c(B(O)O)cccc2C(N)N1: hydration of the carbonyl group, 2.6
CC(=O)CC(C)(C)C1(O)Cc2c(B(O)O)cccc2C(N)N1 + CN -> CN=C(C)CC(C)(C)C1(O)Cc2c(B(O)O)cccc2C(N)N1 + O: imine formation with methylamine, -6.5
CC(=O)CC(C)(C)C1(O)Cc2c(B(O)O)cccc2C(N)N1 + C#N -> CC(O)(C#N)CC(C)(C)C1(O)Cc2c(B(O)O)cccc2C(N)N1: addition of hydrogen cyanide to the carbonyl group, -33.0
C#Cc1cncc(C=C)c1 + Cl -> C#Cc1cncc(C(C)Cl)c1: addition of hydrogen chloride to the C=C bond, -58.1
C#Cc1cncc(C=C)c1 + Br -> C#Cc1cncc(CCBr)c1: addition of hydrogen bromide to the C=C bond, -61.8
C#Cc1cncc(C=C)c1 + O[N+](=O)[O-] -> C#Cc1cnc([N+](=O)[O-])c(C=C)c1 + O: nitration of the aromatic ring with nitric acid, -106.3
C#Cc1cncc(C=C)c1 + O[N+](=O)[O-] -> C#Cc1cncc(C=C)c1[N+](=O)[O-] + O: nitration of the aromatic ring with nitric acid, -93.2
C#Cc1cncc(C=C)c1 + [H][H] -> C#Cc1cncc(CC)c1: hydrogenation of the C=C bond, -119.6
C#Cc1cncc(C=C)c1 + C -> C#C + C=Cc1cncc(C)c1: exchange of groups with methane, 30.8
C#Cc1cncc(C=C)c1 + Br -> C#Cc1cncc(C(C)Br)c1: addition of hydrogen bromide to the C=C bond, -66.8
C#Cc1cncc(C=C)c1 + ClCl -> C#Cc1cnc(Cl)c(C=C)c1 + Cl: chlorination of the aromatic ring, -125.2